Isomers of C8H10S (calculated, gas phase, 298.15 K, ±0.4 kcal/mol):

{"isomer": "C#C[C@H]1C=CCC[C@@H]1S", "delta_h_relative_to_the_lowest_isomer_listed_kcal_per_mol": 50.4}
{"isomer": "C#CC/C(=C\\S)C1CC1", "delta_h_relative_to_the_lowest_isomer_listed_kcal_per_mol": 75.9}
{"isomer": "C#CC[C@H](C=C)SC=C", "delta_h_relative_to_the_lowest_isomer_listed_kcal_per_mol": 73.5}
{"isomer": "C#CC/C=C/SCC=C", "delta_h_relative_to_the_lowest_isomer_listed_kcal_per_mol": 72.8}
{"isomer": "c1scc2c1CCCC2", "delta_h_relative_to_the_lowest_isomer_listed_kcal_per_mol": 0.0}
{"isomer": "C#CCC(=C)/C=C/SC", "delta_h_relative_to_the_lowest_isomer_listed_kcal_per_mol": 67.7}
{"isomer": "C#CC[C@H]1C=C(SC)C1", "delta_h_relative_to_the_lowest_isomer_listed_kcal_per_mol": 74.7}
{"isomer": "C=C[C@H](C)c1cccs1", "delta_h_relative_to_the_lowest_isomer_listed_kcal_per_mol": 19.8}
{"isomer": "SCCc1ccccc1", "delta_h_relative_to_the_lowest_isomer_listed_kcal_per_mol": 0.8}
{"isomer": "C=C(C)CC(=S)C#CC", "delta_h_relative_to_the_lowest_isomer_listed_kcal_per_mol": 61.0}
{"isomer": "C#CCCSCC#CC", "delta_h_relative_to_the_lowest_isomer_listed_kcal_per_mol": 82.2}
{"isomer": "CSc1ccccc1C", "delta_h_relative_to_the_lowest_isomer_listed_kcal_per_mol": 1.8}